Molecules in contact (computed, isolated molecules, best geometry found, against the relaxed molecules far apart, ±0.4 kJ/mol):

{"pair": "O=C[C@@H]1CCN1 with CO", "binding_energy_kj_per_mol": 28.3, "closest_contact": "O···H 1.93 Å"}
{"pair": "CBr with O=S=O", "binding_energy_kj_per_mol": 15.4, "closest_contact": "H···O 2.43 Å"}
{"pair": "c1ccncc1 with ClCl", "binding_energy_kj_per_mol": 25.4, "closest_contact": "N···Cl 2.51 Å"}
{"pair": "COCC(=O)Cl with CSC", "binding_energy_kj_per_mol": 25.4, "closest_contact": "O···H 2.53 Å"}
{"pair": "O=C(O)C1=CC1 with C", "binding_energy_kj_per_mol": 6.2, "closest_contact": "H···H 2.54 Å"}
{"pair": "SCS with CCl", "binding_energy_kj_per_mol": 13.6, "closest_contact": "H···H 2.82 Å"}
{"pair": "C/N=C/[C@@H]1CO1 with C=O", "binding_energy_kj_per_mol": 18.8, "closest_contact": "O···H 2.42 Å"}
{"pair": "N with N#Cc1ccccc1", "binding_energy_kj_per_mol": 20.0, "closest_contact": "N···H 2.48 Å"}